**Computed enthalpies of homolysis (isolated molecules, 298.15 K, ±0.5 kcal/mol)**

O=Cc1cc(S)no1:

bond	radicals formed	enthalpy of homolysis (kcal/mol)
C-C	formyl radical, [CH]=O + Sc1c[c]on1	101.7
C-S	O=Cc1c[c]no1 + sulfanyl radical, [SH]	92.5
C-H	O=[C]c1cc(S)no1 + hydrogen atom, [H]	92.5
C-H	O=Cc1[c]c(S)no1 + hydrogen atom, [H]	122.9
S-H	O=Cc1cc([S])no1 + hydrogen atom, [H]	85.3

c1ccc2cocc2c1:

bond	radicals formed	enthalpy of homolysis (kcal/mol)
C-H	[c]1ccc2cocc2c1 + hydrogen atom, [H]	112.8
C-H	[c]1cccc2cocc12 + hydrogen atom, [H]	113.1
C-H	[c]1occ2ccccc12 + hydrogen atom, [H]	120.0

C#CCCC(C)C(N)=O:

bond	radicals formed	enthalpy of homolysis (kcal/mol)
C-C	[C]#C + [CH2]CC(C)C(N)=O	126.9
C-C	C#C[CH2] + [CH2]C(C)C(N)=O	81.0
C-C	C#CC[CH2] + C[CH]C(N)=O	85.1
C-C	C#CCC[CH]C(N)=O + methyl radical, [CH3]	84.9
C-C	C#CCC[CH]C + N[C]=O	87.5
C-N	C#CCCC(C)[C]=O + amino radical, [NH2]	99.9
C-H	[C]#CCCC(C)C(N)=O + hydrogen atom, [H]	132.8
C-H	C#C[CH]CC(C)C(N)=O + hydrogen atom, [H]	90.1
C-H	C#CC[CH]C(C)C(N)=O + hydrogen atom, [H]	100.0
C-H	C#CCC[C](C)C(N)=O + hydrogen atom, [H]	92.6
C-H	C#CCCC([CH2])C(N)=O + hydrogen atom, [H]	102.2
N-H	C#CCCC(C)C([NH])=O + hydrogen atom, [H]	113.8